# Calculated bonds broken and formed (isolated molecules, 298.15 K, bond dissociation enthalpies in kJ/mol, ±1.9 kJ/mol)

CP(C)(=O)CCO + C (methane) -> CC(CO)P(C)(C)=O + [H][H] (hydrogen): ΔH 51.0 kJ/mol
  broken: C-H in CP(C)(=O)CCO 415.3, C-H in C (methane) 438.0
  formed: C-C in CC(CO)P(C)(C)=O 366.9, H-H in [H][H] (hydrogen) 435.4

CP(C)(=O)CN + BrBr (bromine) -> CP(C)(=O)CBr + NBr: ΔH 37.3 kJ/mol
  broken: C-N in CP(C)(=O)CN 354.7, Br-Br in BrBr (bromine) 192.5
  formed: C-Br in CP(C)(=O)CBr 292.1, N-Br in NBr 217.8